## Calculated geometry (gas phase, Å, at the energy minimum)

29
C10H18S
H -2.8873 -1.2929 -1.1444
H 2.7196 -0.0027 -0.8323
C -1.5875 -2.2849 1.0991
H 0.9880 1.8160 -2.5857
H -0.5145 -3.2529 -0.4501
H -0.0417 1.3008 -0.4760
H -3.6803 0.2803 -1.3428
H -0.7337 -0.5839 2.0055
S -2.3856 0.2629 0.6222
C -1.2627 -3.3222 0.3266
C 1.8525 0.5944 -1.1047
C 1.8330 1.2086 -2.2867
H 1.0050 3.2946 0.7342
H -1.9668 0.1063 -1.7572
H -2.3485 -2.4105 1.8606
C -1.0254 -0.8981 1.0011
H 2.6246 2.6727 0.4432
H 0.9480 -1.4444 0.4078
C 0.7438 0.6410 -0.0960
C 0.1620 -0.7687 0.0543
H -1.7410 -4.2806 0.4663
H -0.1264 -1.1273 -0.9359
C -2.7506 -0.2152 -1.0740
C 1.2355 1.2070 1.2386
H 2.0077 0.5435 1.6414
H 2.6557 1.1244 -2.9820
H 0.4110 1.2014 1.9531
H 2.0914 3.0048 2.0920
C 1.7743 2.6256 1.1216
SMILES: C=C[C@H](CC)C[C@H](C=C)SC

29
C10H18S
H -1.4768 0.8313 -1.0249
H 1.2336 0.0182 1.5268
H -2.8814 -0.6778 1.2448
C -1.8213 0.7516 0.0078
C 1.6298 0.7586 -1.0892
H -0.0576 -1.1301 1.2318
C -2.5682 -0.5604 0.2075
H 0.6344 0.8734 -2.9429
H 0.1154 -0.7303 -1.2139
C -0.6220 0.9386 0.9525
H -3.4571 -0.5983 -0.4205
C 0.9249 -0.4373 -0.5416
H 3.0798 -2.9493 -2.2624
H -1.9473 -1.4188 -0.0496
C -1.1076 1.1794 2.3546
S 2.0732 -1.8484 -0.4400
C 2.3807 -2.1194 -2.1912
H 1.4605 -2.3854 -2.7081
H -1.7944 2.0144 2.4589
H -2.5069 1.5878 0.1633
H -1.2038 0.7479 4.4078
H 2.3983 1.1819 -0.4502
H -0.1178 -0.3632 3.4163
C -0.7914 0.4818 3.4453
H -0.1174 1.8570 0.6317
C 0.3885 -0.2025 0.8691
C 1.3906 1.2886 -2.2886
H 2.8209 -1.2369 -2.6497
H 1.9405 2.1474 -2.6454
SMILES: C=C[C@H](CC)C[C@@H](C=C)SC

27
C9H15NO2
C -0.8624 0.9819 -0.9780
C 1.8086 0.1691 0.1873
C -1.9403 0.2830 1.1667
H -1.0194 1.2147 -3.0673
H -1.7525 -0.2821 2.0822
H -0.6888 -0.9295 -0.0854
H -4.0764 -0.0603 1.2344
C 2.1412 -1.7881 -1.2976
H -0.9089 2.0523 -0.7915
H 0.5978 -0.1343 1.9243
C 2.0311 -1.2856 -0.0702
H -2.0157 1.3339 1.4600
H -3.1906 -1.2278 0.2555
H 2.2783 -2.8476 -1.4566
H -0.8798 -0.5231 -2.4506
H 0.5386 1.5052 1.2846
O 3.5493 1.6935 0.5255
O 3.2541 0.1510 2.0213
H -3.4759 0.3960 -0.3591
C -0.9222 0.5362 -2.2320
C -0.7329 0.1149 0.2382
H 1.8125 0.7357 -0.7394
N 2.9762 0.7140 0.9736
H 2.0826 -1.9234 0.8035
H 2.0927 -1.1518 -2.1712
C 0.5499 0.4486 1.0034
C -3.2471 -0.1762 0.5385
SMILES: C=C[C@H](CC)C[C@H](C=C)[N+](=O)[O-]

36
C16H19N
H -2.3348 0.0143 -2.9570
C 0.5101 0.2790 -0.3711
H 1.5613 -0.8210 -3.5152
H 0.5188 0.6489 -3.0992
C 4.5154 2.4326 3.1392
C -2.6049 -1.9560 0.3457
H -0.0112 1.1211 -0.8319
C -2.5134 0.2237 -0.8699
H -0.0336 -1.4621 0.7863
H -0.8659 0.0062 1.2643
H -3.3129 1.4707 -2.3716
C 2.3298 -0.0010 1.3714
C 1.1567 -0.5196 -1.4691
C 1.0752 -0.2167 -2.7634
C 2.7573 2.7446 1.4608
C 3.5146 1.8934 2.2650
H -2.9877 -1.4458 1.2345
H -4.3445 -3.2276 0.1257
H -1.9734 -2.7718 0.7053
H -1.3691 -1.4895 -1.3460
H 1.2078 2.8745 -0.0083
H -3.3901 -3.0509 -1.3455
C -1.7279 -0.9806 -0.4461
C 1.5617 0.8387 0.5605
C -3.7600 -2.5241 -0.4652
H -4.4261 -1.7347 -0.8097
H 2.1728 -1.0707 1.3435
H 2.9284 3.8105 1.4998
C -2.7318 0.5916 -2.1317
N 5.3241 2.8674 3.8453
H 3.8890 -0.1400 2.8424
C -0.5195 -0.5633 0.3966
C 1.7916 2.2128 0.6176
C 3.2987 0.5146 2.2179
H -2.9275 0.8246 -0.0631
H 1.7209 -1.3941 -1.1579
SMILES: C=C[C@H](CC)C[C@H](C=C)c1ccc(C#N)cc1

36
C16H19N
C -0.8499 0.9103 0.9753
H 0.9411 2.4075 -0.4343
C 3.4543 0.7097 1.0692
H -2.6172 -2.0069 -1.4876
H 3.4133 2.2875 -0.3843
C 2.6951 -0.1363 1.8819
C -2.2308 0.5295 3.0670
C -1.4363 -0.3805 0.4022
N 6.0425 0.5684 1.1123
C -1.3971 0.3662 -1.9782
H -1.2398 -1.8661 -3.5858
C 1.4337 1.6982 0.2168
H -1.0016 2.1842 2.7572
C -1.5257 -2.0685 -1.4462
H -1.1776 -1.2183 1.0551
H 3.1933 -0.8430 2.5294
C 2.8208 1.6325 0.2378
H -2.5459 0.8648 4.0444
C -0.9707 -0.7048 -1.0199
H 0.1228 -0.7615 -1.0317
C 1.3122 -0.0555 1.8532
H -2.6392 -0.4057 2.7117
H -1.2861 -2.7959 -0.6669
H -2.4669 0.5575 -2.0255
H 0.7259 -0.7008 2.4939
C -0.9826 -2.5536 -2.7817
H -1.1178 1.7313 0.3033
C -0.5769 1.0660 -2.7611
C 4.8861 0.6318 1.0939
H -0.9496 1.8172 -3.4431
H -1.3833 -3.5345 -3.0330
H 0.4921 0.8956 -2.7412
H -2.5275 -0.3035 0.4068
H 0.1047 -2.6334 -2.7501
C 0.6638 0.8555 1.0161
C -1.3793 1.2551 2.3431
SMILES: C=C[C@H](CC)C[C@@H](C=C)c1ccc(C#N)cc1

35
C15H19Cl
C 1.4648 -1.5038 0.2928
H -0.6586 0.2993 -3.1661
H -1.2047 0.6587 -0.1197
H -2.4469 -3.6668 2.4759
H -0.0493 2.9054 -0.4933
H -1.2913 1.7734 -2.4658
C 0.3988 2.0712 -3.7724
H -0.1943 2.2110 -4.6749
C -0.3638 1.2596 -2.7358
H 0.6672 3.0532 -3.3858
C 0.4404 0.9912 -1.4609
H 2.8871 2.0656 -0.7350
C 0.4490 -0.4563 0.6656
C -0.7806 -0.2097 2.8584
H -1.8955 -0.0568 4.6972
C -1.9777 -2.6991 2.5743
C 1.5862 -2.1171 -0.8841
C -0.3604 0.0868 -0.5151
H 2.2157 3.6078 0.0333
H 0.9960 0.3833 1.1051
H 1.3705 0.4871 -1.7374
H -0.7939 -0.7466 -1.0743
C -2.2601 -1.9039 3.6768
C 0.7922 2.2736 -0.7695
H 2.1362 -1.7893 1.0959
Cl -3.3650 -2.4778 4.8817
H 1.3230 1.5644 -4.0532
C -0.4784 -0.9859 1.7410
C -1.6675 -0.6590 3.8303
C -1.0867 -2.2348 1.6149
H 0.9494 -1.8844 -1.7265
H -0.3162 0.7613 2.9737
H -0.8541 -2.8565 0.7605
C 2.0288 2.6713 -0.4730
H 2.3400 -2.8763 -1.0349
SMILES: C=C[C@H](CC)C[C@H](C=C)c1ccc(Cl)cc1